Computed enthalpies of isomers (gas phase, 298.15 K)

C9H5ClFNO (±0.6 kcal/mol):

| isomer | relative enthalpy (kcal/mol) |
| --- | --- |
| Fc1cc(-c2ccc(Cl)cc2)on1 | 0.2 |
| Fc1ccc(-c2cc(Cl)no2)cc1 | 0.0 |

C7H11F3O (±0.2 kcal/mol):

| isomer | relative enthalpy (kcal/mol) |
| --- | --- |
| CC(C)(C)[C@@H]1O[C@@H]1C(F)(F)F | 6.4 |
| CC(C)(C)[C@@H]1O[C@H]1C(F)(F)F | 0.0 |

C5H7NO4S (±0.2 kcal/mol):

| isomer | relative enthalpy (kcal/mol) |
| --- | --- |
| C[S@@](=O)[C@H](C=O)/C=C\[N+](=O)[O-] | 1.7 |
| C[S@@](=O)[C@@H](C=O)/C=C\[N+](=O)[O-] | 1.0 |
| C[S@@](=O)[C@@H](C=O)/C=C/[N+](=O)[O-] | 0.4 |
| C[S@@](=O)[C@H](C=O)/C=C/[N+](=O)[O-] | 0.0 |

C6H4Cl2 (±0.4 kcal/mol):

| isomer | relative enthalpy (kcal/mol) |
| --- | --- |
| Clc1ccccc1Cl | 1.5 |
| Clc1cccc(Cl)c1 | 0.0 |
| Clc1ccc(Cl)cc1 | 0.0 |

C7H9ClFNO (±0.2 kcal/mol):

| isomer | relative enthalpy (kcal/mol) |
| --- | --- |
| C#C[C@@H]1[C@@H](Cl)NCC[C@@]1(O)F | 2.7 |
| C#C[C@@H]1[C@@H](Cl)NCC[C@]1(O)F | 2.3 |
| C#C[C@@H]1[C@H](Cl)NCC[C@]1(O)F | 1.2 |
| C#C[C@@H]1[C@H](Cl)NCC[C@@]1(O)F | 0.0 |

C13H20N2Si (±0.3 kcal/mol):

| isomer | relative enthalpy (kcal/mol) |
| --- | --- |
| C=C[C@@H](N/C=C\c1ccncc1)[Si](C)(C)C | 1.1 |
| C=C[C@@H](N/C=C/c1ccncc1)[Si](C)(C)C | 0.0 |

C11H21N3O3S (±0.3 kcal/mol):

| isomer | relative enthalpy (kcal/mol) |
| --- | --- |
| NS(=O)(=O)[C@@H]1CC[C@@H]2CC[C@H]3NCO[C@H]3NC[C@@H]21 | 4.4 |
| NS(=O)(=O)[C@@H]1CC[C@@H]2CC[C@@H]3NCO[C@H]3NC[C@H]21 | 2.5 |
| NS(=O)(=O)[C@@H]1CC[C@H]2CC[C@@H]3NCO[C@@H]3NC[C@@H]21 | 2.5 |
| NS(=O)(=O)[C@@H]1CC[C@@H]2CC[C@H]3NCO[C@H]3NC[C@H]21 | 0.0 |

C10H18N2O2S (±0.2 kcal/mol):

| isomer | relative enthalpy (kcal/mol) |
| --- | --- |
| O=[N+]([O-])[C@@H]1CS[C@H](C[C@@H]2CCCNC2)C1 | 0.7 |
| O=[N+]([O-])[C@@H]1CS[C@@H](C[C@H]2CCCNC2)C1 | 0.5 |
| O=[N+]([O-])[C@@H]1CS[C@H](C[C@H]2CCCNC2)C1 | 0.1 |
| O=[N+]([O-])[C@@H]1CS[C@@H](C[C@@H]2CCCNC2)C1 | 0.0 |